Relaxed molecules: calculated positions (Å); atoms in the order of the SMILES, hydrogens last

N#CCC(=C=O)C1CCC1

| atom | x (Å) | y (Å) | z (Å) |
| --- | --- | --- | --- |
| N1 | -1.285 | -1.944 | 2.987 |
| C2 | -0.437 | -1.915 | 2.203 |
| C3 | 0.627 | -1.841 | 1.192 |
| C4 | 0.139 | -1.179 | -0.073 |
| C5 | 0.134 | -1.853 | -1.202 |
| O6 | 0.135 | -2.433 | -2.211 |
| C7 | -0.344 | 0.239 | -0.027 |
| C8 | 0.681 | 1.377 | 0.220 |
| C9 | -0.160 | 2.254 | -0.733 |
| C10 | -0.754 | 0.959 | -1.328 |
| H11 | 1.452 | -1.269 | 1.621 |
| H12 | 0.995 | -2.848 | 1.002 |
| H13 | -1.153 | 0.317 | 0.704 |
| H14 | 0.830 | 1.720 | 1.242 |
| H15 | 1.643 | 1.124 | -0.226 |
| H16 | -0.915 | 2.816 | -0.188 |
| H17 | 0.370 | 2.924 | -1.405 |
| H18 | -0.155 | 0.611 | -2.172 |
| H19 | -1.804 | 0.945 | -1.604 |

Bonds of each atom but hydrogen, with their lengths:
N1: C2 1.155
C2: N1 1.155, C3 1.470
C3: C2 1.470, C4 1.509, H11 1.092, H12 1.089
C4: C3 1.509, C5 1.315, C7 1.499
C5: C4 1.315, O6 1.164
O6: C5 1.164
C7: C4 1.499, C8 1.551, C10 1.542, H13 1.093
C8: C7 1.551, C9 1.544, H14 1.088, H15 1.090
C9: C8 1.544, C10 1.544, H16 1.088, H17 1.087
C10: C7 1.542, C9 1.544, H18 1.092, H19 1.086

C#C/C=C\C=N/C(N)=O

| atom | x (Å) | y (Å) | z (Å) |
| --- | --- | --- | --- |
| C1 | -1.223 | 3.263 | 1.575 |
| C2 | -0.326 | 2.589 | 1.129 |
| C3 | 0.762 | 1.832 | 0.607 |
| C4 | 0.682 | 0.545 | 0.217 |
| C5 | -0.566 | -0.205 | 0.286 |
| N6 | -0.766 | -1.407 | -0.102 |
| C7 | 0.330 | -2.159 | -0.594 |
| N8 | 0.077 | -2.651 | -1.837 |
| O9 | 1.353 | -2.367 | 0.024 |
| H10 | -2.017 | 3.848 | 1.968 |
| H11 | 1.709 | 2.349 | 0.531 |
| H12 | 1.565 | 0.044 | -0.151 |
| H13 | -1.422 | 0.324 | 0.696 |
| H14 | 0.711 | -3.346 | -2.186 |
| H15 | -0.870 | -2.656 | -2.164 |

Bonds of each atom but hydrogen, with their lengths:
C1: C2 1.207, H10 1.062
C2: C1 1.207, C3 1.425
C3: C2 1.425, C4 1.347, H11 1.082
C4: C3 1.347, C5 1.458, H12 1.080
C5: C4 1.458, N6 1.279, H13 1.087
N6: C5 1.279, C7 1.417
C7: N6 1.417, N8 1.361, O9 1.213
N8: C7 1.361, H14 1.003, H15 1.002
O9: C7 1.213

C3=C4 Z: C2 and C5 on the same side
C5=N6 Z: C4 and C7 on the same side

O=C(S)CC(=O)c1ccccc1

| atom | x (Å) | y (Å) | z (Å) |
| --- | --- | --- | --- |
| O1 | -0.355 | 0.312 | -3.295 |
| C2 | -0.610 | -0.672 | -2.650 |
| S3 | 0.128 | -2.230 | -3.070 |
| C4 | -1.566 | -0.659 | -1.466 |
| C5 | -0.881 | -1.090 | -0.179 |
| O6 | -0.983 | -2.240 | 0.199 |
| C7 | -0.078 | -0.089 | 0.572 |
| C8 | 0.219 | 1.167 | 0.039 |
| C9 | 0.992 | 2.063 | 0.767 |
| C10 | 1.460 | 1.713 | 2.029 |
| C11 | 1.166 | 0.460 | 2.563 |
| C12 | 0.405 | -0.441 | 1.834 |
| H13 | -0.412 | -2.924 | -2.058 |
| H14 | -1.973 | 0.347 | -1.395 |
| H15 | -2.366 | -1.373 | -1.654 |
| H16 | -0.131 | 1.447 | -0.946 |
| H17 | 1.229 | 3.030 | 0.349 |
| H18 | 2.054 | 2.415 | 2.596 |
| H19 | 1.532 | 0.189 | 3.541 |
| H20 | 0.169 | -1.421 | 2.224 |

Bonds of each atom but hydrogen, with their lengths:
O1: C2 1.204
C2: O1 1.204, S3 1.774, C4 1.522
S3: C2 1.774, H13 1.341
C4: C2 1.522, C5 1.520, H14 1.088, H15 1.089
C5: C4 1.520, O6 1.215, C7 1.487
O6: C5 1.215
C7: C5 1.487, C8 1.396, C12 1.396
C8: C7 1.396, C9 1.389, H16 1.082
C9: C8 1.389, C10 1.391, H17 1.080
C10: C9 1.391, C11 1.393, H18 1.080
C11: C10 1.393, C12 1.386, H19 1.079
C12: C7 1.396, C11 1.386, H20 1.081

OC(O)(CCF)OC(F)(F)F

| atom | x (Å) | y (Å) | z (Å) |
| --- | --- | --- | --- |
| O1 | -2.045 | 0.144 | 0.166 |
| C2 | -0.712 | -0.146 | 0.084 |
| O3 | -0.424 | -1.148 | 0.982 |
| C4 | -0.381 | -0.472 | -1.360 |
| C5 | 1.092 | -0.654 | -1.621 |
| F6 | 1.593 | -1.686 | -0.815 |
| O7 | 0.082 | 1.045 | 0.372 |
| C8 | 0.289 | 1.400 | 1.648 |
| F9 | 0.671 | 2.669 | 1.667 |
| F10 | -0.806 | 1.287 | 2.412 |
| F11 | 1.250 | 0.684 | 2.235 |
| H12 | -2.296 | 0.123 | 1.096 |
| H13 | 0.438 | -1.520 | 0.764 |
| H14 | -0.747 | 0.347 | -1.979 |
| H15 | -0.935 | -1.371 | -1.620 |
| H16 | 1.659 | 0.240 | -1.377 |
| H17 | 1.271 | -0.941 | -2.654 |

Bonds of each atom but hydrogen, with their lengths:
O1: C2 1.367, H12 0.964
C2: O1 1.367, O3 1.376, C4 1.517, O7 1.460
O3: C2 1.376, H13 0.964
C4: C2 1.517, C5 1.507, H14 1.090, H15 1.088
C5: C4 1.507, F6 1.402, H16 1.086, H17 1.087
F6: C5 1.402
O7: C2 1.460, C8 1.341
C8: O7 1.341, F9 1.325, F10 1.340, F11 1.334
F9: C8 1.325
F10: C8 1.340
F11: C8 1.334

C=CC/C=N\CCC#N

| atom | x (Å) | y (Å) | z (Å) |
| --- | --- | --- | --- |
| C1 | 2.505 | 0.804 | -0.643 |
| C2 | 2.143 | 0.488 | 0.600 |
| C3 | 1.039 | -0.465 | 0.975 |
| C4 | 0.495 | -1.243 | -0.193 |
| N5 | -0.417 | -0.908 | -1.016 |
| C6 | -1.076 | 0.375 | -0.861 |
| C7 | -2.510 | 0.148 | -0.379 |
| C8 | -2.528 | -0.363 | 0.993 |
| N9 | -2.495 | -0.750 | 2.081 |
| H10 | 3.305 | 1.506 | -0.822 |
| H11 | 2.017 | 0.371 | -1.506 |
| H12 | 2.662 | 0.946 | 1.433 |
| H13 | 0.243 | 0.079 | 1.485 |
| H14 | 1.422 | -1.179 | 1.706 |
| H15 | 0.952 | -2.214 | -0.372 |
| H16 | -0.560 | 1.068 | -0.192 |
| H17 | -1.126 | 0.838 | -1.846 |
| H18 | -3.074 | 1.077 | -0.410 |
| H19 | -3.001 | -0.577 | -1.028 |

Bonds of each atom but hydrogen, with their lengths:
C1: C2 1.333, H10 1.079, H11 1.082
C2: C1 1.333, C3 1.506, H12 1.083
C3: C2 1.506, C4 1.505, H13 1.091, H14 1.091
C4: C3 1.505, N5 1.273, H15 1.088
N5: C4 1.273, C6 1.451
C6: N5 1.451, C7 1.530, H16 1.093, H17 1.090
C7: C6 1.530, C8 1.464, H18 1.087, H19 1.090
C8: C7 1.464, N9 1.155
N9: C8 1.155

C4=N5 Z: C3 and C6 on the same side

COCc1cccc(Cc2ccco2)c1

| atom | x (Å) | y (Å) | z (Å) |
| --- | --- | --- | --- |
| C1 | 1.615 | 2.636 | -1.220 |
| O2 | 2.353 | 2.352 | -0.050 |
| C3 | 3.013 | 1.108 | -0.125 |
| C4 | 2.071 | -0.073 | -0.122 |
| C5 | 2.294 | -1.164 | -0.955 |
| C6 | 1.438 | -2.261 | -0.919 |
| C7 | 0.347 | -2.263 | -0.059 |
| C8 | 0.106 | -1.172 | 0.776 |
| C9 | -1.103 | -1.146 | 1.672 |
| C10 | -2.268 | -0.508 | 0.995 |
| C11 | -2.461 | 0.009 | -0.244 |
| C12 | -3.818 | 0.472 | -0.280 |
| C13 | -4.339 | 0.199 | 0.938 |
| O14 | -3.409 | -0.400 | 1.733 |
| C15 | 0.974 | -0.086 | 0.738 |
| H16 | 2.264 | 2.629 | -2.100 |
| H17 | 0.808 | 1.916 | -1.370 |
| H18 | 1.191 | 3.629 | -1.095 |
| H19 | 3.647 | 1.065 | -1.018 |
| H20 | 3.661 | 1.070 | 0.750 |
| H21 | 3.138 | -1.157 | -1.632 |
| H22 | 1.617 | -3.109 | -1.565 |
| H23 | -0.325 | -3.111 | -0.038 |
| H24 | -1.372 | -2.161 | 1.970 |
| H25 | -0.879 | -0.597 | 2.587 |
| H26 | -1.726 | 0.051 | -1.029 |
| H27 | -4.329 | 0.942 | -1.101 |
| H28 | -5.303 | 0.360 | 1.383 |
| H29 | 0.793 | 0.772 | 1.373 |

Bonds of each atom but hydrogen, with their lengths:
C1: O2 1.412, H16 1.093, H17 1.092, H18 1.087
O2: C1 1.412, C3 1.410
C3: O2 1.410, C4 1.511, H19 1.096, H20 1.089
C4: C3 1.511, C5 1.391, C15 1.394
C5: C4 1.391, C6 1.392, H21 1.082
C6: C5 1.392, C7 1.389, H22 1.081
C7: C6 1.389, C8 1.395, H23 1.082
C8: C7 1.395, C9 1.505, C15 1.391
C9: C8 1.505, C10 1.491, H24 1.092, H25 1.090
C10: C9 1.491, C11 1.356, O14 1.363
C11: C10 1.356, C12 1.434, H26 1.076
C12: C11 1.434, C13 1.353, H27 1.075
C13: C12 1.353, O14 1.362, H28 1.074
O14: C10 1.363, C13 1.362
C15: C4 1.394, C8 1.391, H29 1.083

CC(=O)O[C@H]1COC(=O)[C@H]1OC(F)(F)F

| atom | x (Å) | y (Å) | z (Å) |
| --- | --- | --- | --- |
| C1 | 1.299 | 2.947 | -0.093 |
| C2 | 1.214 | 1.593 | -0.720 |
| O3 | 1.710 | 1.254 | -1.761 |
| O4 | 0.485 | 0.750 | 0.052 |
| C5 | 0.313 | -0.554 | -0.490 |
| C6 | 1.536 | -1.426 | -0.244 |
| O7 | 1.420 | -1.889 | 1.115 |
| C8 | 0.147 | -1.766 | 1.553 |
| O9 | -0.212 | -2.037 | 2.653 |
| C10 | -0.705 | -1.263 | 0.389 |
| O11 | -1.763 | -0.481 | 0.893 |
| C12 | -2.809 | -0.329 | 0.064 |
| F13 | -3.388 | -1.493 | -0.241 |
| F14 | -2.457 | 0.234 | -1.100 |
| F15 | -3.694 | 0.443 | 0.654 |
| H16 | 1.760 | 2.865 | 0.888 |
| H17 | 1.880 | 3.603 | -0.731 |
| H18 | 0.296 | 3.346 | 0.047 |
| H19 | 0.045 | -0.494 | -1.541 |
| H20 | 1.548 | -2.285 | -0.913 |
| H21 | 2.464 | -0.875 | -0.336 |
| H22 | -1.087 | -2.142 | -0.138 |

Bonds of each atom but hydrogen, with their lengths:
C1: C2 1.495, H16 1.087, H17 1.084, H18 1.088
C2: C1 1.495, O3 1.202, O4 1.356
O3: C2 1.202
O4: C2 1.356, C5 1.423
C5: O4 1.423, C6 1.522, C10 1.520, H19 1.086
C6: C5 1.522, O7 1.440, H20 1.089, H21 1.083
O7: C6 1.440, C8 1.352
C8: O7 1.352, O9 1.188, C10 1.528
O9: C8 1.188
C10: C5 1.520, C8 1.528, O11 1.409, H22 1.094
O11: C10 1.409, C12 1.343
C12: O11 1.343, F13 1.335, F14 1.340, F15 1.314
F13: C12 1.335
F14: C12 1.340
F15: C12 1.314

N#CCCNC(=O)CCN

| atom | x (Å) | y (Å) | z (Å) |
| --- | --- | --- | --- |
| N1 | 2.468 | 0.293 | -1.278 |
| C2 | 1.461 | 0.200 | -1.838 |
| C3 | 0.139 | 0.099 | -2.453 |
| C4 | -0.877 | 0.958 | -1.682 |
| N5 | -0.858 | 0.679 | -0.267 |
| C6 | -1.258 | -0.541 | 0.182 |
| O7 | -1.853 | -1.340 | -0.527 |
| C8 | -0.871 | -0.841 | 1.615 |
| C9 | 0.642 | -0.748 | 1.832 |
| N10 | 1.102 | 0.646 | 1.797 |
| H11 | -0.179 | -0.942 | -2.417 |
| H12 | 0.197 | 0.408 | -3.496 |
| H13 | -1.868 | 0.749 | -2.076 |
| H14 | -0.659 | 2.015 | -1.823 |
| H15 | -0.163 | 1.136 | 0.317 |
| H16 | -1.376 | -0.145 | 2.288 |
| H17 | -1.224 | -1.846 | 1.833 |
| H18 | 0.897 | -1.246 | 2.769 |
| H19 | 1.152 | -1.288 | 1.035 |
| H20 | 2.057 | 0.698 | 1.468 |
| H21 | 1.069 | 1.058 | 2.718 |

Bonds of each atom but hydrogen, with their lengths:
N1: C2 1.156
C2: N1 1.156, C3 1.462
C3: C2 1.462, C4 1.538, H11 1.089, H12 1.089
C4: C3 1.538, N5 1.442, H13 1.087, H14 1.088
N5: C4 1.442, C6 1.360, H15 1.016
C6: N5 1.360, O7 1.223, C8 1.514
O7: C6 1.223
C8: C6 1.514, C9 1.531, H16 1.092, H17 1.087
C9: C8 1.531, N10 1.468, H18 1.091, H19 1.089
N10: C9 1.468, H20 1.011, H21 1.009